Conformers (calculated, isolated molecules, atoms numbered as in the SMILES, hydrogens last, ±0.4 kJ/mol)

N=C(Cc1ccc(Cl)cc1)c1ccncc1

| conformer | shape | energy above the lowest (kJ/mol) |
| --- | --- | --- |
| 1 | N1-C2-C3-C4 0°; C2-C3-C4-C5 92°; N1-C2-C11-C12 -1° | 0.00 |
| 2 | N1-C2-C3-C4 108°; C2-C3-C4-C5 145°; N1-C2-C11-C12 6° | 3.98 |
| 3 | N1-C2-C3-C4 -110°; C2-C3-C4-C5 68°; N1-C2-C11-C12 41° | 5.74 |
| 4 | N1-C2-C3-C4 96°; C2-C3-C4-C5 132°; N1-C2-C11-C12 35° | 5.94 |

CO[C@@H]1CCC(=O)[C@H](C2CC2)C1

| conformer | shape | energy above the lowest (kJ/mol) |
| --- | --- | --- |
| 1 | C1-O2-C3-C4 -171°; C6-C8-C9-C10 79° | 0.00 |
| 2 | C1-O2-C3-C4 -164°; C6-C8-C9-C10 87° | 1.28 |
| 3 | C1-O2-C3-C4 -75°; C6-C8-C9-C10 158° | 1.77 |
| 4 | C1-O2-C3-C4 -70°; C6-C8-C9-C10 78° | 2.30 |
| 5 | C1-O2-C3-C4 -162°; C6-C8-C9-C10 -171° | 7.25 |

C#C[C@@H](OC(F)(F)F)N(C)[C@@H]1CCN1

| conformer | shape | energy above the lowest (kJ/mol) |
| --- | --- | --- |
| 1 | C2-C3-O4-C5 -102°; C3-O4-C5-F6 178°; C2-C3-N9-C10 168°; C3-N9-C11-C12 -89° | 0.00 |
| 2 | C2-C3-O4-C5 -102°; C3-O4-C5-F6 58°; C2-C3-N9-C10 -59°; C3-N9-C11-C12 -65° | 6.31 |
| 3 | C2-C3-O4-C5 -137°; C3-O4-C5-F6 -56°; C2-C3-N9-C10 -51°; C3-N9-C11-C12 -88° | 11.30 |
| 4 | C2-C3-O4-C5 -133°; C3-O4-C5-F6 -57°; C2-C3-N9-C10 -54°; C3-N9-C11-C12 156° | 13.97 |

C#C[C@@H](OC(F)(F)F)N(C)[C@H]1CCN1

| conformer | shape | energy above the lowest (kJ/mol) |
| --- | --- | --- |
| 1 | C2-C3-O4-C5 -102°; C3-O4-C5-F6 57°; C2-C3-N9-C10 -54°; C3-N9-C11-C12 89° | 0.00 |
| 2 | C2-C3-O4-C5 -103°; C3-O4-C5-F6 55°; C2-C3-N9-C10 -60°; C3-N9-C11-C12 -154° | 0.54 |
| 3 | C2-C3-O4-C5 -102°; C3-O4-C5-F6 57°; C2-C3-N9-C10 167°; C3-N9-C11-C12 162° | 1.20 |
| 4 | C2-C3-O4-C5 -101°; C3-O4-C5-F6 -63°; C2-C3-N9-C10 170°; C3-N9-C11-C12 174° | 12.10 |
| 5 | C2-C3-O4-C5 -102°; C3-O4-C5-F6 178°; C2-C3-N9-C10 173°; C3-N9-C11-C12 79° | 13.05 |